Relaxed molecules, calculated positions (Å). Atoms in no particular order

atom  x (Å)   y (Å)   z (Å)
H1    -0.945  -0.983  2.497
C2    -0.409  1.028   0.625
C3    -0.016  -0.977  1.924
O4    -1.403  -0.173  -1.251
H5    0.632   2.884   0.459
H6    -1.015  -2.276  0.418
C7    0.212   2.133   -0.213
N8    -0.806  2.772   -1.040
S9    1.259   -1.897  -0.292
C10   0.676   -2.398  -1.919
H11   -1.345  1.411   1.047
H12   0.006   -3.251  -1.839
H13   0.409   1.050   2.654
H14   1.560   -2.686  -2.483
H15   0.701   -1.615  2.436
C16   -0.315  -1.448  0.502
H17   0.169   -1.577  -2.420
C18   0.476   0.466   1.738
H19   1.518   0.464   1.415
H20   -1.219  2.080   -1.652
H21   -0.389  3.483   -1.624
C22   -0.804  -0.193  -0.199
H23   1.048   1.704   -0.783

Bonds of each atom but hydrogen, with their lengths:
C2: C7 1.520, H11 1.096, C18 1.529, C22 1.525
C3: H1 1.092, H15 1.088, C16 1.528, C18 1.536
O4: C22 1.211
C7: C2 1.520, H5 1.092, N8 1.459, H23 1.099
N8: C7 1.459, H20 1.012, H21 1.010
S9: C10 1.799, C16 1.819
C10: S9 1.799, H12 1.088, H14 1.087, H17 1.087
C16: C3 1.528, H6 1.087, S9 1.819, C22 1.518
C18: C2 1.529, C3 1.536, H13 1.088, H19 1.091
C22: C2 1.525, O4 1.211, C16 1.518

Double bond: O4=C22

C2 [C@@H]: H11, C7, C22 clockwise seen from C18

SMILES: CS[C@H]1CC[C@@H](CN)C1=O

Atoms in the order of the SMILES: C10, S9, C16, C3, C18, C2, C7, N8, C22, O4


atom  x (Å)   y (Å)   z (Å)
H1    -2.902  -1.553  -0.650
H2    -3.383  -1.962  0.999
H3    0.398   -1.586  2.922
C4    0.205   -0.646  -0.196
C5    1.906   3.804   -1.708
H6    -0.684  -3.731  -0.612
C7    0.183   0.699   -0.165
H8    0.931   -1.103  -0.866
H9    1.298   4.469   -2.324
C10   1.059   1.546   -0.960
N11   3.573   2.530   -3.273
C12   2.839   3.099   -2.586
H13   -1.285  -1.994  3.266
H14   0.319   3.379   -0.256
C15   -0.528  -3.513  0.446
C16   -0.634  -1.379  2.641
H17   -2.936  -0.306  0.593
H18   -0.518  1.220   0.483
C19   -2.701  -1.354  0.402
H20   1.765   1.047   -1.615
H21   -1.162  -4.188  1.021
C22   1.025   2.882   -0.912
H23   0.511   -3.745  0.685
Si24  -0.921  -1.729  0.829
H25   2.485   4.446   -1.042
H26   -0.840  -0.333  2.875

Bonds of each atom but hydrogen, with their lengths:
C4: C7 1.346, H8 1.088, Si24 1.869
C5: H9 1.091, C12 1.462, C22 1.503, H25 1.091
C7: C4 1.346, C10 1.455, H18 1.088
C10: C7 1.455, H20 1.085, C22 1.337
N11: C12 1.155
C12: C5 1.462, N11 1.155
C15: H6 1.091, H21 1.090, H23 1.091, Si24 1.866
C16: H3 1.089, H13 1.092, Si24 1.868, H26 1.091
C19: H1 1.089, H2 1.091, H17 1.091, Si24 1.869
C22: C5 1.503, C10 1.337, H14 1.084
Si24: C4 1.869, C15 1.866, C16 1.868, C19 1.869

Double bonds: C4=C7, C10=C22
Triple bond: N11#C12

C4=C7 E: Si24 and C10 on opposite sides
C10=C22 E: C7 and C5 on opposite sides

SMILES: C[Si](C)(C)/C=C/C=C/CC#N

Atoms in the order of the SMILES: C16, Si24, C15, C19, C4, C7, C10, C22, C5, C12, N11


atom  x (Å)   y (Å)   z (Å)
H1    -1.572  -0.977  0.666
C2    1.328   2.961   0.488
O3    -2.446  -3.206  0.836
C4    0.188   -1.409  -0.534
H5    1.190   2.764   1.543
H6    1.855   3.863   0.216
O7    -0.763  -3.916  -0.336
C8    -0.938  -1.668  0.144
N9    -1.405  -3.030  0.213
H10   -0.927  0.944   -0.492
C11   0.092   0.898   -0.096
H12   1.005   2.327   -1.489
H13   0.731   -2.210  -1.013
H14   0.044   0.750   0.985
O15   0.758   -0.219  -0.700
C16   0.858   2.127   -0.435

Bonds of each atom but hydrogen, with their lengths:
C2: H5 1.082, H6 1.079, C16 1.330
O3: N9 1.226
C4: C8 1.340, H13 1.080, O15 1.330
O7: N9 1.224
C8: H1 1.073, C4 1.340, N9 1.441
N9: O3 1.226, O7 1.224, C8 1.441
C11: H10 1.094, H14 1.092, O15 1.434, C16 1.487
O15: C4 1.330, C11 1.434
C16: C2 1.330, C11 1.487, H12 1.083

Double bonds: C2=C16, O3=N9, C4=C8

C4=C8 E: O15 and N9 on opposite sides

SMILES: C=CCO/C=C/[N+](=O)[O-]

Atoms in the order of the SMILES: C2, C16, C11, O15, C4, C8, N9, O3, O7